Computed geometry (gas phase, Å, at the energy minimum):

CCc1cc(C(C)=O)on1, C7H9NO2

19
CCc1cc(C(C)=O)on1
C -3.19 -0.24 0.41
C -2.40 0.38 -0.74
C -0.93 0.40 -0.47
C -0.05 -0.70 -0.29
C 1.15 -0.12 -0.05
C 2.49 -0.69 0.21
C 3.62 0.27 0.44
O 2.62 -1.90 0.24
O 1.03 1.22 -0.09
N -0.30 1.54 -0.35
H -2.87 -1.27 0.59
H -3.03 0.33 1.32
H -4.25 -0.25 0.18
H -2.72 1.40 -0.92
H -2.58 -0.18 -1.66
H -0.26 -1.76 -0.32
H 3.41 0.87 1.33
H 4.54 -0.28 0.57
H 3.70 0.96 -0.39

Rotational constants (GHz): 3.382, 0.739, 0.635

CCc1cc(CN)no1, C6H10N2O

19
CCc1cc(CN)no1
C -0.79 2.30 -2.18
C -0.30 2.23 -0.74
C -0.33 0.84 -0.20
C 0.63 -0.03 0.18
C -0.09 -1.20 0.56
C 0.43 -2.50 1.07
N 1.37 -2.26 2.16
N -1.38 -1.02 0.42
O -1.54 0.27 -0.07
H -0.16 1.68 -2.83
H -0.76 3.32 -2.55
H -1.81 1.93 -2.26
H -0.93 2.86 -0.11
H 0.72 2.60 -0.66
H 1.70 0.11 0.21
H 0.98 -2.99 0.26
H -0.42 -3.13 1.32
H 1.78 -3.14 2.46
H 0.89 -1.88 2.96

Rotational constants (GHz): 4.668, 0.859, 0.780

CCc1cc(Cc2ccccc2)no1, C12H13NO

27
CCc1cc(Cc2ccccc2)no1
C 1.85 0.65 -3.50
C 0.59 1.50 -3.34
C 0.13 1.57 -1.93
C 0.58 1.03 -0.77
C -0.35 1.49 0.21
C -0.37 1.19 1.67
C -0.54 -0.28 1.94
C -1.67 -0.95 1.47
C -1.83 -2.31 1.71
C -0.86 -3.02 2.41
C 0.27 -2.36 2.88
C 0.43 -1.00 2.64
N -1.27 2.24 -0.33
O -0.97 2.30 -1.69
H 2.67 1.06 -2.91
H 1.67 -0.37 -3.18
H 2.16 0.63 -4.54
H 0.77 2.52 -3.69
H -0.22 1.11 -3.95
H 1.43 0.38 -0.62
H 0.55 1.55 2.13
H -1.20 1.76 2.11
H -2.42 -0.40 0.92
H -2.72 -2.82 1.35
H -0.99 -4.08 2.60
H 1.03 -2.90 3.43
H 1.31 -0.49 3.01

Rotational constants (GHz): 1.325, 0.360, 0.330